Bond dissociation enthalpy by substituent, calculated (gas phase, 298.15 K, ±2 kJ/mol)

substituent	molecule	product	bond dissociation enthalpy (kJ/mol)
hydroxy	COc1cccc2cc(O)[nH]c12	COc1[c]ccc2cc(O)[nH]c12 + [H]	474.3
bromo	COc1cccc2cc(Br)[nH]c12	COc1[c]ccc2cc(Br)[nH]c12 + [H]	474.3
H	COc1cccc2cc[nH]c12	COc1[c]ccc2cc[nH]c12 + [H]	473.8
formyl	COc1cccc2cc(C=O)[nH]c12	COc1[c]ccc2cc(C=O)[nH]c12 + [H]	474.1
methylthio	COc1cccc2cc(SC)[nH]c12	COc1[c]ccc2cc(SC)[nH]c12 + [H]	473.7
amino	COc1cccc2cc(N)[nH]c12	COc1[c]ccc2cc(N)[nH]c12 + [H]	473.9
acetyl	COc1cccc2cc(C(C)=O)[nH]c12	COc1[c]ccc2cc(C(C)=O)[nH]c12 + [H]	474.0
carbamoyl	COc1cccc2cc(C(N)=O)[nH]c12	COc1[c]ccc2cc(C(N)=O)[nH]c12 + [H]	474.3
chloro	COc1cccc2cc(Cl)[nH]c12	COc1[c]ccc2cc(Cl)[nH]c12 + [H]	474.4
phenyl	COc1cccc2cc(-c3ccccc3)[nH]c12	COc1[c]ccc2cc(-c3ccccc3)[nH]c12 + [H]	473.8
nitro	COc1cccc2cc([N+](=O)[O-])[nH]c12	COc1[c]ccc2cc([N+](=O)[O-])[nH]c12 + [H]	474.8
carboxy	COc1cccc2cc(C(=O)O)[nH]c12	COc1[c]ccc2cc(C(=O)O)[nH]c12 + [H]	474.2